Calculated tautomers (gas phase, 298.15 K, from a machine-learned potential, ±0.02 eV):

tautomer A: tautomer B, ΔH (A to B) (eV), ΔG (A to B) (eV)
C=C(O)OC1CCCCC1N: CC(=O)OC1CCCCC1N, -1.090, -1.134